**Computed effects of one substituent (gas phase, 298.15 K, ±0.5 kcal/mol)**

Bond dissociation enthalpy

substituent	molecule	product	bond dissociation enthalpy (kcal/mol)
2-furyl	CCCc1ccco1	CC[CH]c1ccco1 + [H]	85.2
ethynyl	C#CCCC	C#C[CH]CC + [H]	89.3
methoxy	CCCOC	CC[CH]OC + [H]	95.3
cyclobutyl	CCCC1CCC1	CC[CH]C1CCC1 + [H]	98.5
hydroxymethyl	CCCCO (1-butanol)	CC[CH]CO + [H]	99.4

Deprotonation enthalpy

substituent	molecule	product	deprotonation enthalpy (kcal/mol)
carboxy	CSCNC(=O)NCC(=O)O	CSC[N-]C(=O)NCC(=O)O	335.2
acetyl	CSCNC(=O)NCC(C)=O	CSC[N-]C(=O)NCC(C)=O	347.9
benzyl	CSCNC(=O)NCCc1ccccc1	CSC[N-]C(=O)NCCc1ccccc1	350.0
methoxy	COCNC(=O)NCSC	COCNC(=O)[N-]CSC	350.0
amino	CSCNC(=O)NCN	CSC[N-]C(=O)NCN	350.7

Proton affinity

substituent	molecule	product	proton affinity (kcal/mol)
formyl	O=Cc1ncccc1CO	O=Cc1[nH+]cccc1CO	219.1
H	OCc1cccnc1 (3-hydroxymethylpyridine)	OCc1ccc[nH+]c1	226.7
dimethoxyphosphoryl	COP(=O)(OC)c1ncccc1CO	COP(=O)(OC)c1[nH+]cccc1CO	227.9
methoxymethyl	COCc1ncccc1CO	COCc1[nH+]cccc1CO	231.4
trimethylsilyl	C[Si](C)(C)c1ncccc1CO	C[Si](C)(C)c1[nH+]cccc1CO	234.6